Calculated conformers (gas phase, atoms numbered as in the SMILES, hydrogens last, ±0.004 eV)

**CC[C@@H]1CCC[C@@H]([C@@H](C)C/C=N/c2ccns2)C1**

conformer: shape | relative energy (eV)
1: C1-C2-C3-C4 -63°; C6-C7-C8-C9 175°; C7-C8-C10-C11 173°; C8-C10-C11-N12 122°; C11-N12-C13-C14 149°; C2 on C3 axial; C8 on C7 equatorial | 0.000
2: C1-C2-C3-C4 -63°; C6-C7-C8-C9 -180°; C7-C8-C10-C11 -54°; C8-C10-C11-N12 118°; C11-N12-C13-C14 45°; C2 on C3 axial; C8 on C7 equatorial | 0.000
3: C1-C2-C3-C4 -61°; C6-C7-C8-C9 -176°; C7-C8-C10-C11 178°; C8-C10-C11-N12 124°; C11-N12-C13-C14 -147°; C2 on C3 axial; C8 on C7 equatorial | 0.000
4: C1-C2-C3-C4 -178°; C6-C7-C8-C9 72°; C7-C8-C10-C11 171°; C8-C10-C11-N12 122°; C11-N12-C13-C14 47°; C2 on C3 axial; C8 on C7 equatorial | 0.009
5: C1-C2-C3-C4 -174°; C6-C7-C8-C9 82°; C7-C8-C10-C11 -64°; C8-C10-C11-N12 -99°; C11-N12-C13-C14 150°; C2 on C3 axial; C8 on C7 equatorial | 0.025

**CC[C@@H]1CCC[C@@H]([C@@H](C)C/C=N\c2ccns2)C1**

1: C1-C2-C3-C4 -61°; C6-C7-C8-C9 70°; C7-C8-C10-C11 60°; C8-C10-C11-N12 -137°; C11-N12-C13-C14 -67°; C2 on C3 axial; C8 on C7 equatorial | 0.000
2: C1-C2-C3-C4 -176°; C6-C7-C8-C9 -73°; C7-C8-C10-C11 160°; C8-C10-C11-N12 -84°; C11-N12-C13-C14 105°; C2 on C3 axial; C8 on C7 equatorial | 0.034
3: C1-C2-C3-C4 -63°; C6-C7-C8-C9 63°; C7-C8-C10-C11 49°; C8-C10-C11-N12 102°; C11-N12-C13-C14 114°; C2 on C3 axial; C8 on C7 equatorial | 0.047
4: C1-C2-C3-C4 -64°; C6-C7-C8-C9 166°; C7-C8-C10-C11 161°; C8-C10-C11-N12 -87°; C11-N12-C13-C14 101°; C2 on C3 axial; C8 on C7 equatorial | 0.058
5: C1-C2-C3-C4 -177°; C6-C7-C8-C9 -58°; C7-C8-C10-C11 81°; C8-C10-C11-N12 73°; C11-N12-C13-C14 74°; C2 on C3 axial; C8 on C7 equatorial | 0.125

**CC[C@@H]1CCC[C@H]([C@@H](C)C/C=N/c2ccns2)C1**

1: C1-C2-C3-C4 -64°; C6-C7-C8-C9 -63°; C7-C8-C10-C11 52°; C8-C10-C11-N12 -120°; C11-N12-C13-C14 148°; C2 on C3 equatorial; C8 on C7 equatorial | 0.000
2: C1-C2-C3-C4 -62°; C6-C7-C8-C9 -64°; C7-C8-C10-C11 53°; C8-C10-C11-N12 -119°; C11-N12-C13-C14 48°; C2 on C3 equatorial; C8 on C7 equatorial | 0.031
3: C1-C2-C3-C4 -171°; C6-C7-C8-C9 59°; C7-C8-C10-C11 -52°; C8-C10-C11-N12 121°; C11-N12-C13-C14 47°; C2 on C3 equatorial; C8 on C7 equatorial | 0.039
4: C1-C2-C3-C4 -175°; C6-C7-C8-C9 -60°; C7-C8-C10-C11 166°; C8-C10-C11-N12 123°; C11-N12-C13-C14 -42°; C2 on C3 equatorial; C8 on C7 equatorial | 0.060
5: C1-C2-C3-C4 -64°; C6-C7-C8-C9 56°; C7-C8-C10-C11 175°; C8-C10-C11-N12 122°; C11-N12-C13-C14 -45°; C2 on C3 equatorial; C8 on C7 equatorial | 0.073